## Bond dissociation enthalpies (computed, gas phase, 298.15 K, ±0.5 kcal/mol)

### CC1CNCSC1F

bond: radicals formed; bond dissociation enthalpy (kcal/mol)
C-F: CC1[CH]SCNC1 + [F]; 107.5
C-H: [CH2]C1CNCSC1F + [H]; 101.9
C-H: C[C]1CNCSC1F + [H]; 97.8
C-H: CC1[CH]NCSC1F + [H]; 96.3
N-H: CC1C[N]CSC1F + [H]; 95.8
C-H: CC1CNCS[C]1F + [H]; 95.7
C-H: CC1CN[CH]SC1F + [H]; 91.8
C-C: [CH3] + FC1[CH]CNCS1; 89.9

### CC1CNc2[nH]ncc21

C-H: CC1CNc2[nH]n[c]c21 + [H]; 116.2
C-H: [CH2]C1CNc2[nH]ncc21 + [H]; 101.8
C-H: CC1[CH]Nc2[nH]ncc21 + [H]; 92.5
N-H: CC1CNC2=C1C=N[N]2 + [H]; 87.7
C-H: C[C]1CNc2[nH]ncc21 + [H]; 86.7
C-C: [CH3] + [CH]1CNc2[nH]ncc21; 77.7
N-H: CC1C[N]c2[nH]ncc21 + [H]; 77.5